Computed electron affinities of radicals (isolated molecules, 298.15 K, ±0.5 kcal/mol):

| radical | anion | electron affinity (kcal/mol) |
| --- | --- | --- |
| [NH]C(=O)c1cc[nH]c1 | [NH-]C(=O)c1cc[nH]c1 | 61.3 |
| NC(=O)C1=C[N]C=C1 | NC(=O)c1cc[n-]c1 | 64.5 |
| O=[N+]([O-])CS(=O)(=O)[N]CCc1ccccc1 | O=[N+]([O-])CS(=O)(=O)[N-]CCc1ccccc1 | 87.1 |